Relaxed molecules, computed positions (Å). Atoms in the order of the SMILES, hydrogens last

atom x y z
C1 -0.943 3.303 1.640
S2 -1.587 1.699 2.141
C3 -2.491 1.214 0.639
C4 -3.052 -0.190 0.851
C5 -1.856 -1.112 0.587
C6 -1.121 -0.457 -0.591
C7 0.346 -0.749 -0.711
C8 0.861 -1.436 -1.805
C9 2.218 -1.712 -1.912
C10 3.103 -1.299 -0.918
N11 4.478 -1.515 -1.048
C12 2.594 -0.602 0.181
C13 1.238 -0.333 0.280
C14 -1.457 1.033 -0.461
O15 -0.995 1.920 -1.134
H16 -0.281 3.210 0.784
H17 -1.757 3.985 1.403
H18 -0.390 3.688 2.495
H19 -3.224 1.980 0.393
H20 -3.487 -0.323 1.840
H21 -3.836 -0.369 0.112
H22 -2.155 -2.135 0.365
H23 -1.200 -1.137 1.457
H24 -1.614 -0.760 -1.522
H25 0.192 -1.762 -2.592
H26 2.595 -2.243 -2.776
H27 4.716 -2.306 -1.623
H28 4.973 -1.545 -0.171
H29 3.270 -0.262 0.956
H30 0.865 0.214 1.138

Bonds of each atom but hydrogen, with their lengths:
C1: S2 1.800, H16 1.086, H17 1.088, H18 1.089
S2: C1 1.800, C3 1.819
C3: S2 1.819, C4 1.527, C14 1.520, H19 1.088
C4: C3 1.527, C5 1.533, H20 1.089, H21 1.092
C5: C4 1.533, C6 1.535, H22 1.089, H23 1.090
C6: C5 1.535, C7 1.501, C14 1.533, H24 1.096
C7: C6 1.501, C8 1.391, C13 1.397
C8: C7 1.391, C9 1.389, H25 1.083
C9: C8 1.389, C10 1.393, H26 1.082
C10: C9 1.393, N11 1.398, C12 1.397
N11: C10 1.398, H27 1.006, H28 1.007
C12: C10 1.397, C13 1.386, H29 1.083
C13: C7 1.397, C12 1.386, H30 1.084
C14: C3 1.520, C6 1.533, O15 1.205
O15: C14 1.205

Double bond: C14=O15
Aromatic bonds: C7:C8, C7:C13, C8:C9, C9:C10, C10:C12, C12:C13

C6 [C@H]: H24, C7, C14 anticlockwise seen from C5

SMILES: CS[C@@H]1CC[C@H](c2ccc(N)cc2)C1=O

---

atom x y z
C1 1.664 0.581 0.196
C2 0.173 0.551 0.080
O3 -0.549 0.055 1.225
C4 -0.588 -0.682 -0.015
N5 -1.795 -0.761 -0.745
H6 1.977 1.400 0.844
H7 2.030 -0.352 0.620
H8 2.119 0.727 -0.783
H9 -0.283 1.436 -0.358
H10 -0.058 -1.625 0.033
H11 -2.277 0.126 -0.743
H12 -2.413 -1.457 -0.354

Bonds of each atom but hydrogen, with their lengths:
C1: C2 1.496, H6 1.090, H7 1.088, H8 1.089
C2: C1 1.496, O3 1.442, C4 1.452, H9 1.088
O3: C2 1.442, C4 1.443
C4: C2 1.452, O3 1.443, N5 1.413, H10 1.083
N5: C4 1.413, H11 1.010, H12 1.010

SMILES: C[C@@H]1O[C@H]1N

---

atom x y z
C1 -1.944 -1.315 -2.465
C2 -1.077 -0.542 -1.507
O3 -0.474 0.461 -1.849
C4 -1.018 -1.039 -0.118
C5 -0.436 -0.348 0.879
P6 0.365 1.279 0.788
C7 1.947 0.901 -0.068
C8 0.998 1.317 2.519
H9 -1.915 -0.852 -3.447
H10 -2.969 -1.341 -2.096
H11 -1.595 -2.346 -2.529
H12 -1.525 -1.973 0.096
H13 -0.523 -0.767 1.878
H14 2.624 1.736 0.114
H15 2.404 -0.013 0.313
H16 1.774 0.812 -1.136
H17 1.597 2.216 2.656
H18 1.608 0.447 2.762
H19 0.159 1.369 3.211

Bonds of each atom but hydrogen, with their lengths:
C1: C2 1.506, H9 1.086, H10 1.090, H11 1.090
C2: C1 1.506, O3 1.219, C4 1.476
O3: C2 1.219
C4: C2 1.476, C5 1.345, H12 1.084
C5: C4 1.345, P6 1.816, H13 1.087
P6: C5 1.816, C7 1.838, C8 1.844
C7: P6 1.838, H14 1.090, H15 1.091, H16 1.086
C8: P6 1.844, H17 1.089, H18 1.090, H19 1.089

Double bonds: C2=O3, C4=C5

C4=C5 Z: C2 and P6 on the same side

SMILES: CC(=O)/C=C\P(C)C